# Calculated geometry and vibrations (isolated molecules, Å, at the energy minimum)

## C=CC[C@@](N)(O)COC, C6H13NO2

22
C=CC[C@@](N)(O)COC C6H13NO2
C -1.938 2.276 1.823
C -0.834 1.999 1.131
C -0.278 0.621 0.964
C -0.289 0.166 -0.499
N -1.640 0.097 -0.970
O 0.466 1.075 -1.303
C 0.325 -1.218 -0.639
O 1.707 -1.112 -0.368
C 2.377 -2.338 -0.560
H -2.308 3.287 1.914
H -2.495 1.495 2.326
H -0.300 2.798 0.631
H -0.856 -0.089 1.556
H 0.758 0.587 1.307
H -2.135 0.944 -0.723
H -1.643 0.022 -1.979
H 1.393 0.842 -1.179
H 0.167 -1.577 -1.663
H -0.157 -1.913 0.055
H 2.279 -2.680 -1.594
H 3.425 -2.175 -0.332
H 1.978 -3.109 0.105

Frequencies (harmonic, cm-1): 65, 85, 95, 121, 180, 229, 238, 311, 326, 360, 379, 418, 435, 469, 504, 586, 690, 821, 869, 922, 931, 940, 984, 1004, 1031, 1059, 1077, 1162, 1171, 1191, 1199, 1233, 1250, 1266, 1307, 1327, 1369, 1394, 1451, 1462, 1482, 1487, 1501, 1507, 1521, 1666, 1692, 2994, 3004, 3047, 3052, 3064, 3101, 3142, 3144, 3172, 3235, 3506, 3591, 3778
Zero-point energy: 506 kJ/mol
Entropy at 298.15 K (vibrations below 60 cm^-1 counted as 60): 422.5 J/(mol K)
Rotational constants (GHz): 3.163, 0.863, 0.808

## O/N=C/[C@@H](C[C@@H]1CCO1)c1ncns1, C8H11N3O2S

25
O/N=C/[C@@H](C[C@@H]1CCO1)c1ncns1 C8H11N3O2S
O 1.150 -1.129 4.220
N 0.348 -1.190 3.073
C 0.937 -0.650 2.084
C 0.229 -0.599 0.764
C -0.075 0.854 0.368
C -0.823 0.925 -0.939
C -1.579 2.216 -1.280
C -2.797 1.296 -1.423
O -2.061 0.173 -0.887
C 1.081 -1.259 -0.280
N 2.287 -0.850 -0.599
C 2.771 -1.663 -1.580
N 2.036 -2.651 -2.036
S 0.612 -2.614 -1.208
H 0.604 -1.567 4.877
H 1.933 -0.225 2.175
H -0.713 -1.139 0.859
H 0.860 1.413 0.283
H -0.680 1.303 1.157
H -0.200 0.562 -1.761
H -1.259 2.744 -2.172
H -1.645 2.906 -0.443
H -3.103 1.110 -2.453
H -3.670 1.529 -0.816
H 3.758 -1.496 -1.983

Frequencies (harmonic, cm-1): 23, 37, 55, 67, 83, 83, 150, 179, 213, 287, 292, 322, 351, 408, 455, 492, 554, 600, 643, 701, 724, 763, 786, 822, 883, 889, 918, 927, 954, 970, 986, 997, 1028, 1065, 1099, 1116, 1147, 1162, 1176, 1213, 1220, 1234, 1260, 1274, 1287, 1300, 1302, 1341, 1363, 1378, 1415, 1427, 1445, 1476, 1498, 1530, 1538, 1702, 3024, 3041, 3050, 3087, 3088, 3101, 3108, 3133, 3153, 3231, 3844
Zero-point energy: 511 kJ/mol
Entropy at 298.15 K (vibrations below 60 cm^-1 counted as 60): 497.8 J/(mol K)
Rotational constants (GHz): 0.605, 0.500, 0.322